Calculated conformers (isolated molecules, atoms numbered as in the SMILES, hydrogens last, machine-learned potential, ±0.4 kJ/mol):

**O[C@H](C1CCCCCC1)N1CC[C@@H]2CSCN[C@@H]2C1**

conformer	shape	energy above the lowest (kJ/mol)
1	H20-O1-C2-C3 177°; O1-C2-C3-C4 -167°; O1-C2-N10-C11 52°; C2 on N10 axial; C14 on C13 equatorial; N17 on C18 axial; C12 on C13 axial; C19 on C18 equatorial; hydrogen bond O1-H···N17 1.93 Å	0.0
2	H20-O1-C2-C3 -172°; O1-C2-C3-C4 57°; O1-C2-N10-C11 41°; C2 on N10 axial; C14 on C13 equatorial; N17 on C18 axial; C12 on C13 axial; C19 on C18 equatorial; hydrogen bond O1-H···N17 1.98 Å	14.8
3	H20-O1-C2-C3 47°; O1-C2-C3-C4 -170°; O1-C2-N10-C11 -68°; C2 on N10 equatorial; C14 on C13 equatorial; N17 on C18 axial; C12 on C13 axial; C19 on C18 equatorial	15.1
4	H20-O1-C2-C3 -56°; O1-C2-C3-C4 -177°; O1-C2-N10-C11 61°; C2 on N10 equatorial; C14 on C13 axial; N17 on C18 equatorial; C12 on C13 equatorial; C19 on C18 axial	18.1
5	H20-O1-C2-C3 72°; O1-C2-C3-C4 58°; O1-C2-N10-C11 -60°; C2 on N10 equatorial; C14 on C13 axial; N17 on C18 equatorial; C12 on C13 equatorial; C19 on C18 axial	21.2

**O[C@H]([C@H]1CCCCCOC1)n1ccc2ccccc21**

conformer	shape	energy above the lowest (kJ/mol)
1	H20-O1-C2-C3 177°; O1-C2-C3-C4 65°; O1-C2-N11-C12 -134°	0.0
2	H20-O1-C2-C3 -171°; O1-C2-C3-C4 -53°; O1-C2-N11-C12 29°	0.4
3	H20-O1-C2-C3 180°; O1-C2-C3-C4 65°; O1-C2-N11-C12 57°	0.9
4	H20-O1-C2-C3 -177°; O1-C2-C3-C4 178°; O1-C2-N11-C12 41°	4.3
5	H20-O1-C2-C3 -177°; O1-C2-C3-C4 176°; O1-C2-N11-C12 46°	6.4

**O[C@H]([C@H]1CCCCCSC1)[C@H]1CC[C@H]2COC[C@H]21**

conformer	shape	energy above the lowest (kJ/mol)
1	H19-O1-C2-C3 -59°; O1-C2-C3-C4 -53°; O1-C2-C11-C12 -176°	0.0
2	H19-O1-C2-C3 -169°; O1-C2-C3-C4 58°; O1-C2-C11-C12 -55°	5.2
3	H19-O1-C2-C3 -57°; O1-C2-C3-C4 -52°; O1-C2-C11-C12 -168°	5.2
4	H19-O1-C2-C3 -173°; O1-C2-C3-C4 54°; O1-C2-C11-C12 -52°	7.7
5	H19-O1-C2-C3 -58°; O1-C2-C3-C4 174°; O1-C2-C11-C12 -64°	12.1

**O[C@H]([C@H]1CCCCCSC1)[C@H]1CC[C@@H]2COC[C@H]21**

conformer	shape	energy above the lowest (kJ/mol)
1	H19-O1-C2-C3 -60°; O1-C2-C3-C4 55°; O1-C2-C11-C12 -62°	0.0
2	H19-O1-C2-C3 -171°; O1-C2-C3-C4 51°; O1-C2-C11-C12 -66°	4.1
3	H19-O1-C2-C3 -65°; O1-C2-C3-C4 42°; O1-C2-C11-C12 -65°	5.1
4	H19-O1-C2-C3 13°; O1-C2-C3-C4 -74°; O1-C2-C11-C12 -77°	10.0
5	H19-O1-C2-C3 80°; O1-C2-C3-C4 -70°; O1-C2-C11-C12 -178°	12.3

**O[C@H]([C@H]1CCCCCSC1)[C@@H]1CC[C@@H]2COC[C@H]21**

conformer	shape	energy above the lowest (kJ/mol)
1	H19-O1-C2-C3 -175°; O1-C2-C3-C4 -62°; O1-C2-C11-C12 -61°	0.0
2	H19-O1-C2-C3 47°; O1-C2-C3-C4 -75°; O1-C2-C11-C12 -58°	4.1
3	H19-O1-C2-C3 -166°; O1-C2-C3-C4 54°; O1-C2-C11-C12 60°	5.6
4	H19-O1-C2-C3 -66°; O1-C2-C3-C4 59°; O1-C2-C11-C12 64°	6.0
5	H19-O1-C2-C3 -65°; O1-C2-C3-C4 171°; O1-C2-C11-C12 48°	7.1

**O[C@H]([C@H]1C[C@@H]2CC[C@H](S)C[C@]23CCCC[C@H]13)[C@H]1CCCCO1**

conformer	shape	energy above the lowest (kJ/mol)
1	H23-O1-C2-C3 169°; O1-C2-C3-C4 -56°; C7-C8-S9-H34 64°; O1-C2-C17-C18 -177°; hydrogen bond O1-H···O22 2.18 Å	0.0
2	H23-O1-C2-C3 169°; O1-C2-C3-C4 -54°; C7-C8-S9-H34 64°; O1-C2-C17-C18 -175°; hydrogen bond O1-H···O22 2.12 Å	2.7
3	H23-O1-C2-C3 75°; O1-C2-C3-C4 59°; C7-C8-S9-H34 64°; O1-C2-C17-C18 -62°; hydrogen bond O1-H···O22 2.25 Å	3.9
4	H23-O1-C2-C3 82°; O1-C2-C3-C4 -176°; C7-C8-S9-H34 62°; O1-C2-C17-C18 -65°; hydrogen bond O1-H···O22 2.26 Å	10.0
5	H23-O1-C2-C3 84°; O1-C2-C3-C4 -51°; C7-C8-S9-H34 64°; O1-C2-C17-C18 -68°; hydrogen bond O1-H···O22 2.18 Å	10.2